Conformers of FC(F)/N=C/C=C/c1ccc(C(F)(F)F)cc1 (computed, isolated molecules, atoms numbered as in the SMILES, hydrogens last, machine-learned potential, ±0.1 kcal/mol)

| conformer | shape | relative energy (kcal/mol) |
| --- | --- | --- |
| 1 | F1-C2-N4-C5 128°; N4-C5-C6-C7 -179°; C6-C7-C8-C9 2°; C10-C11-C12-F13 -33° | 0.00 |
| 2 | F1-C2-N4-C5 10°; N4-C5-C6-C7 -180°; C6-C7-C8-C9 5°; C10-C11-C12-F13 -134° | 0.05 |
| 3 | F1-C2-N4-C5 -10°; N4-C5-C6-C7 -4°; C6-C7-C8-C9 177°; C10-C11-C12-F13 100° | 2.39 |
| 4 | F1-C2-N4-C5 10°; N4-C5-C6-C7 1°; C6-C7-C8-C9 8°; C10-C11-C12-F13 104° | 2.45 |